Reaction energies, calculated (isolated molecules, 298.15 K, machine-learned potential, ±0.02 eV)

reaction: type | ΔH (eV)
N#CC1COCSC1 + ClCl -> N#CC1(Cl)COCSC1 + Cl: chlorination of a saturated carbon | -1.166
N#CC1COCSC1 + O -> NC(=O)C1COCSC1: addition of water to the C≡N bond | -0.906
N#CC1COCSC1 + C -> C#N + CC1COCSC1: exchange of groups with methane | 0.246
N#CC1COCSC1 + ClCl -> N#CC1COCSC1Cl + Cl: chlorination of a saturated carbon | -1.211
N#CC1COCSC1 + OO -> N#CC1COCS(=O)C1 + O: oxidation of the sulfur atom with hydrogen peroxide | -2.138
NC=CC=CCN + Cl -> NC=CCC(Cl)CN: addition of hydrogen chloride to the C=C bond | -0.544
NC=CC=CCN + O -> NCC=CCC(N)O: addition of water to the C=C bond | -0.338
NC=CC=CCN + C -> C=CN + CC=CCN: exchange of groups with methane | 0.361
NC=CC=CCN + BrBr -> NC=CC(Br)C(Br)CN: addition of bromine to the C=C bond | -1.123
NC=CC=CCN + C=CC=C -> NCC=CC1CC=CCC1N: Diels-Alder reaction with 1,3-butadiene | -1.401
NC=CC=CCN + [H][H] -> NC=CCCCN: hydrogenation of the C=C bond | -1.013
NC=CC=CCN + [H][H] -> NCC=CCCN: hydrogenation of the C=C bond | -0.848
Fc1c[nH]c(F)n1 + O[N+](=O)[O-] -> O=[N+]([O-])c1[nH]c(F)nc1F + O: nitration of the aromatic ring with nitric acid | -1.065
Fc1c[nH]c(F)n1 + ClCl -> Fc1nc(F)c(Cl)[nH]1 + Cl: chlorination of the aromatic ring | -1.020